# Conformers (computed, isolated molecules, atoms numbered as in the SMILES, hydrogens last, ±0.1 kcal/mol)

## C(#CC1(Oc2ccccn2)CCCC1)[C@H]1CCC[C@H]2CC[C@H]21

| conformer | shape | relative energy (kcal/mol) |
| --- | --- | --- |
| 1 | C2-C3-O4-C5 60°; C3-O4-C5-C6 -175° | 0.00 |
| 2 | C2-C3-O4-C5 -58°; C3-O4-C5-C6 172° | 0.47 |
| 3 | C2-C3-O4-C5 -58°; C3-O4-C5-C6 173° | 0.48 |
| 4 | C2-C3-O4-C5 -58°; C3-O4-C5-C6 169° | 0.48 |
| 5 | C2-C3-O4-C5 -59°; C3-O4-C5-C6 175° | 0.50 |

## C(#CC1(Oc2ccccn2)CCCC1)[C@H]1CCC[C@@H]2CC[C@H]21

| conformer | shape | relative energy (kcal/mol) |
| --- | --- | --- |
| 1 | C2-C3-O4-C5 -57°; C3-O4-C5-C6 173°; C1 on C15 axial; C20 on C19 equatorial; C21 on C22 equatorial | 0.00 |
| 2 | C2-C3-O4-C5 -59°; C3-O4-C5-C6 175°; C1 on C15 axial; C20 on C19 equatorial; C21 on C22 equatorial | 1.04 |
| 3 | C2-C3-O4-C5 -57°; C3-O4-C5-C6 172°; C1 on C15 axial; C20 on C19 equatorial; C21 on C22 equatorial | 1.06 |
| 4 | C2-C3-O4-C5 61°; C3-O4-C5-C6 -173°; C1 on C15 axial; C20 on C19 equatorial; C21 on C22 equatorial | 1.13 |
| 5 | C2-C3-O4-C5 -177°; C3-O4-C5-C6 -179°; C1 on C15 axial; C20 on C19 equatorial; C21 on C22 equatorial | 2.87 |

## C(#C[C@]12CC[C@@H]1CNC2)c1nccc2ccccc12

| conformer | shape | relative energy (kcal/mol) |
| --- | --- | --- |
| 1 | differs in other angles | 0.00 |
| 2 | differs in other angles | 0.08 |
| 3 | differs in other angles | 0.08 |

## C(#C[C@]12CC[C@H]1CSC2)C1CCCCC1

| conformer | shape | relative energy (kcal/mol) |
| --- | --- | --- |
| 1 | C1 on C10 equatorial | 0.00 |
| 2 | C1 on C10 axial | 0.04 |
| 3 | differs in other angles | 6.14 |
| 4 | differs in other angles | 6.16 |
| 5 | differs in other angles | 6.18 |

## C(#C[C@@]12CCC[C@H]1CCC2)c1nc(O[C@]23CC[C@H]2CCCN3)c[nH]1

| conformer | shape | relative energy (kcal/mol) |
| --- | --- | --- |
| 1 | N12-C13-O14-C15 -8°; C13-O14-C15-C16 -66°; hydrogen bond N22-H···N12 2.30 Å | 0.00 |
| 2 | N12-C13-O14-C15 0°; C13-O14-C15-C16 -70° | 0.05 |
| 3 | N12-C13-O14-C15 -11°; C13-O14-C15-C16 -65° | 0.06 |
| 4 | N12-C13-O14-C15 -28°; C13-O14-C15-C16 -64°; hydrogen bond N22-H···N12 2.25 Å | 2.19 |
| 5 | N12-C13-O14-C15 -16°; C13-O14-C15-C16 -67°; hydrogen bond N22-H···N12 2.26 Å | 2.32 |

## C(#C[C@@]12CCC[C@H]1CCC2)c1nc(O[C@]23CC[C@@H]2CCCN3)c[nH]1

| conformer | shape | relative energy (kcal/mol) |
| --- | --- | --- |
| 1 | N12-C13-O14-C15 -19°; C13-O14-C15-C16 -71°; O14 on C15 axial; C16 on C15 equatorial; C17 on C18 equatorial; hydrogen bond N22-H···N12 2.28 Å | 0.00 |
| 2 | N12-C13-O14-C15 -11°; C13-O14-C15-C16 -74°; O14 on C15 axial; C16 on C15 equatorial; C17 on C18 equatorial; hydrogen bond N22-H···N12 2.28 Å | 0.03 |
| 3 | N12-C13-O14-C15 -25°; C13-O14-C15-C16 -69°; O14 on C15 axial; C16 on C15 equatorial; C17 on C18 equatorial; hydrogen bond N22-H···N12 2.28 Å | 0.10 |
| 4 | N12-C13-O14-C15 -19°; C13-O14-C15-C16 -71°; O14 on C15 axial; C16 on C15 equatorial; C17 on C18 equatorial; hydrogen bond N22-H···N12 2.28 Å | 0.27 |
| 5 | N12-C13-O14-C15 -7°; C13-O14-C15-C16 -76°; O14 on C15 axial; C16 on C15 equatorial; C17 on C18 equatorial; hydrogen bond N22-H···N12 2.28 Å | 0.32 |